Bond lengths and angles, calculated (isolated molecules, atoms numbered as in the SMILES, hydrogens last):

CC#C[C@@H]1C=CCC[C@@H]1C1CCC1:

bond: length (Å)
C1-C2: 1.460
C2#C3: 1.207
C3-C4: 1.469
C4-C5: 1.512
C5=C6: 1.334
C6-C7: 1.501
C7-C8: 1.524
C8-C9: 1.523
C9-C10: 1.511
C10-C11: 1.547
C11-C12: 1.545
C12-C13: 1.544
C9-C4: 1.540
C13-C10: 1.546
C1-H14: 1.089
C1-H15: 1.089
C1-H16: 1.089
C4-H17: 1.094
C5-H18: 1.083
C6-H19: 1.084
C7-H20: 1.092
C7-H21: 1.095
C8-H22: 1.094
C8-H23: 1.092
C9-H24: 1.098
C10-H25: 1.093
C11-H26: 1.088
C11-H27: 1.092
C12-H28: 1.089
C12-H29: 1.088
C13-H30: 1.092
C13-H31: 1.088

angle: value (degrees)
C1-C2-C3: 179.9
C2-C3-C4: 179.3
C3-C4-C5: 110.0
C3-C4-C9: 112.6
C5-C4-C9: 110.8
C4-C5-C6: 123.2
C5-C6-C7: 123.7
C6-C7-C8: 111.8
C7-C8-C9: 110.8
C8-C9-C10: 112.3
C8-C9-C4: 109.8
C10-C9-C4: 112.2
C9-C10-C11: 118.7
C9-C10-C13: 119.0

CC#C[C@@H]1C=CCC[C@H]1Cc1ccccc1:

bond: length (Å)
C1-C2: 1.461
C2#C3: 1.207
C3-C4: 1.467
C4-C5: 1.512
C5=C6: 1.333
C6-C7: 1.500
C7-C8: 1.523
C8-C9: 1.524
C9-C10: 1.531
C10-C11: 1.504
C11:C12: 1.397
C12:C13: 1.389
C13:C14: 1.392
C14:C15: 1.390
C15:C16: 1.392
C9-C4: 1.537
C16:C11: 1.394
C1-H17: 1.088
C1-H18: 1.089
C1-H19: 1.089
C4-H20: 1.098
C5-H21: 1.082
C6-H22: 1.083
C7-H23: 1.092
C7-H24: 1.094
C8-H25: 1.095
C8-H26: 1.091
C9-H27: 1.095
C10-H28: 1.092
C10-H29: 1.094
C12-H30: 1.083
C13-H31: 1.081
C14-H32: 1.081
C15-H33: 1.081
C16-H34: 1.083

angle: value (degrees)
C1-C2-C3: 179.8
C2-C3-C4: 178.9
C3-C4-C5: 110.3
C3-C4-C9: 111.3
C5-C4-C9: 111.5
C4-C5-C6: 123.4
C5-C6-C7: 123.4
C6-C7-C8: 111.5
C7-C8-C9: 111.2
C8-C9-C10: 112.2
C8-C9-C4: 109.4
C10-C9-C4: 110.8
C9-C10-C11: 112.8
C10-C11-C12: 120.0